Electron affinities of radicals, calculated (gas phase, 298.15 K, machine-learned potential, ±2 kJ/mol)

radical: anion, electron affinity (kJ/mol)
COC1OCCC1[N]O: COC1OCCC1[N-]O, 60.9
COC1OCCC1N[O]: COC1OCCC1N[O-], 68.2
COC1OCCOC(N(C)c2cccs2)C1[NH]: COC1OCCOC(N(C)c2cccs2)C1[NH-], 136.1